Enthalpies of homolysis (computed, gas phase, 298.15 K, from a machine-learned potential, ±0.018 eV):

CBCC(=O)O:

bond	radicals formed	enthalpy of homolysis (eV)
C-C	[CH2]BC + O=[C]O	3.787
C-H	CB[CH]C(=O)O + [H]	4.097
C-H	[CH2]BCC(=O)O + [H]	4.135
C-B	[BH]C + [CH2]C(=O)O	4.384
B-H	C[B]CC(=O)O + [H]	4.520
C-B	[CH3] + [BH]CC(=O)O	4.617
O-H	CBCC([O])=O + [H]	4.721
C-O	CBC[C]=O + [OH]	4.741

CBCC(C)=O:

bond	radicals formed	enthalpy of homolysis (eV)
C-C	[CH2]BC + C[C]=O	3.356
C-C	CBC[C]=O + [CH3]	3.635
C-H	CB[CH]C(C)=O + [H]	3.982
C-H	[CH2]BCC(C)=O + [H]	4.125
C-H	[CH2]C(=O)CBC + [H]	4.174
C-B	[BH]C + [CH2]C(C)=O	4.271
B-H	C[B]CC(C)=O + [H]	4.494
C-B	[CH3] + [BH]CC(C)=O	4.563

CBCC(N)=O:

bond	radicals formed	enthalpy of homolysis (eV)
C-C	[CH2]BC + N[C]=O	3.522
C-H	CB[CH]C(N)=O + [H]	4.060
C-H	[CH2]BCC(N)=O + [H]	4.117
C-N	CBC[C]=O + [NH2]	4.250
C-B	[BH]C + [CH2]C(N)=O	4.379
B-H	C[B]CC(N)=O + [H]	4.499
C-B	[CH3] + [BH]CC(N)=O	4.601
N-H	CBCC([NH])=O + [H]	4.818